Calculated bond dissociation enthalpies of O=C(CCO)NCO (gas phase, 298.15 K, machine-learned potential, ±0.5 kcal/mol)

bond	radicals formed	bond dissociation enthalpy (kcal/mol)
C-C	[CH2]C(=O)NCO + [CH2]O	84.5
C-C	O=[C]NCO + [CH2]CO	90.8
C-O	[CH2]NC(=O)CCO + hydroxyl radical ([OH])	91.7
C-H	O=C(CCO)N[CH]O + hydrogen atom ([H])	92.3
C-H	O=C(C[CH]O)NCO + hydrogen atom ([H])	93.0
C-O	[CH2]CC(=O)NCO + hydroxyl radical ([OH])	95.8
C-H	O=C([CH]CO)NCO + hydrogen atom ([H])	96.8
C-N	[NH]C(=O)CCO + [CH2]O	97.9
C-N	O=[C]CCO + [NH]CO	98.0
O-H	[O]CCC(=O)NCO + hydrogen atom ([H])	105.9
O-H	[O]CNC(=O)CCO + hydrogen atom ([H])	106.5
N-H	O=C(CCO)[N]CO + hydrogen atom ([H])	108.5